# Computed vibrations (isolated molecules, harmonic)

## N#C[C@H]1CC(=O)N(CN)C1, C6H9N3O

Vibrational wavenumbers, cm⁻¹: 48, 68, 113, 146, 172, 254, 276, 378, 401, 452, 506, 538, 574, 616, 672, 770, 844, 878, 892, 936, 1041, 1048, 1068, 1110, 1130, 1174, 1198, 1240, 1268, 1284, 1324, 1336, 1379, 1395, 1420, 1457, 1477, 1490, 1538, 1664, 1777, 2297, 3012, 3073, 3083, 3084, 3104, 3147, 3151, 3518, 3612
Zero-point energy: 409 kJ/mol
Entropy at 298.15 K (vibrations below 60 cm^-1 counted as 60): 408.0 J/(mol K)
Rotational constants (GHz): 2.586, 0.847, 0.705

## N#C[C@H]1CC(=O)N(F)C1, C5H5FN2O

Vibrational wavenumbers, cm⁻¹: 85, 129, 163, 242, 272, 318, 434, 462, 537, 556, 604, 651, 777, 860, 931, 1035, 1050, 1070, 1107, 1185, 1212, 1227, 1238, 1282, 1326, 1359, 1396, 1471, 1538, 1843, 2300, 3046, 3082, 3095, 3150, 3154
Zero-point energy: 264 kJ/mol
Entropy at 298.15 K (vibrations below 60 cm^-1 counted as 60): 368.1 J/(mol K)
Rotational constants (GHz): 3.599, 1.082, 0.879

## N#C[C@H]1CC(=O)N([N+](=O)[O-])C1, C5H5N3O3

Vibrational wavenumbers, cm⁻¹: 59, 79, 102, 134, 195, 240, 269, 367, 428, 505, 510, 535, 603, 629, 718, 781, 838, 873, 923, 1016, 1046, 1067, 1117, 1174, 1201, 1245, 1254, 1286, 1310, 1330, 1362, 1404, 1473, 1532, 1649, 1849, 2302, 3068, 3074, 3087, 3156, 3159
Zero-point energy: 293 kJ/mol
Entropy at 298.15 K (vibrations below 60 cm^-1 counted as 60): 408.6 J/(mol K)
Rotational constants (GHz): 2.278, 0.758, 0.588

## N#CN1C[C@H](Br)CC1=O, C5H5BrN2O

Vibrational wavenumbers, cm⁻¹: 52, 87, 144, 161, 296, 305, 413, 484, 524, 556, 590, 625, 706, 795, 909, 956, 1019, 1050, 1075, 1174, 1208, 1227, 1273, 1277, 1308, 1335, 1411, 1460, 1521, 1834, 2302, 3042, 3052, 3142, 3160, 3162
Zero-point energy: 261 kJ/mol
Entropy at 298.15 K (vibrations below 60 cm^-1 counted as 60): 389.2 J/(mol K)
Rotational constants (GHz): 2.093, 0.711, 0.628

## N#CN1C[C@H](C(F)(F)F)CC1=O, C6H5F3N2O

Vibrational wavenumbers, cm⁻¹: 53, 64, 102, 127, 156, 183, 260, 316, 356, 434, 475, 503, 523, 562, 594, 629, 652, 696, 769, 852, 929, 970, 1060, 1070, 1130, 1166, 1201, 1219, 1243, 1256, 1291, 1304, 1307, 1349, 1414, 1440, 1479, 1537, 1834, 2302, 3067, 3075, 3098, 3141, 3158
Zero-point energy: 301 kJ/mol
Entropy at 298.15 K (vibrations below 60 cm^-1 counted as 60): 429.3 J/(mol K)
Rotational constants (GHz): 1.956, 0.555, 0.473

## N#CN1C[C@H](C2CC2)CC1=O, C8H10N2O

Vibrational wavenumbers, cm⁻¹: 60, 70, 107, 135, 165, 182, 272, 356, 375, 449, 487, 530, 547, 612, 660, 756, 787, 836, 861, 907, 919, 951, 996, 1053, 1057, 1066, 1082, 1136, 1138, 1170, 1200, 1204, 1222, 1227, 1257, 1280, 1292, 1340, 1350, 1403, 1450, 1472, 1476, 1521, 1531, 1826, 2297, 3035, 3046, 3054, 3126, 3144, 3145, 3147, 3151, 3233, 3245
Zero-point energy: 451 kJ/mol
Entropy at 298.15 K (vibrations below 60 cm^-1 counted as 60): 419.2 J/(mol K)
Rotational constants (GHz): 2.536, 0.634, 0.523